## Calculated isomers (gas phase, 298.15 K)

### C9H7F (±0.02 eV)

| isomer | ΔH relative to the lowest isomer listed (eV) |
| --- | --- |
| C#Cc1ccc(CF)cc1 | 0.000 |
| C#CCc1cccc(F)c1 | 0.024 |

### C6H15NO3S (±0.009 eV)

| isomer | ΔH relative to the lowest isomer listed (eV) |
| --- | --- |
| CO[C@@](O)(CN(C)C)[S@](C)=O | 0.000 |
| CO[C@@](O)(CN(C)C)[S@@](C)=O | 0.036 |

### C4H5N3O5 (±0.01 eV)

| isomer | ΔH relative to the lowest isomer listed (eV) |
| --- | --- |
| NC(=O)CC(=O)O/N=C/[N+](=O)[O-] | 0.000 |
| NC(=O)CC(=O)O/N=C\[N+](=O)[O-] | 0.055 |

### C12H12O4 (±0.011 eV)

| isomer | ΔH relative to the lowest isomer listed (eV) |
| --- | --- |
| COC(=O)/C=C/C(=O)COc1ccccc1 | 0.000 |
| COC(=O)/C=C\C(=O)COc1ccccc1 | 0.091 |